## Calculated reaction thermochemistry (isolated molecules, 298.15 K, ±2 to 5 kJ/mol)

reaction: type; heat of reaction (kJ/mol); Gibbs energy of reaction (kJ/mol); log10 K
- CN(C)C1CCC(=O)C(S(C)(=O)=O)C1 + methanol, CO -> COC1(O)CCC(N(C)C)CC1S(C)(=O)=O: addition of methanol to the carbonyl group; -60; -3; 0.5
- CN(C)C1CCC(=O)C(S(C)(=O)=O)C1 + hydrogen cyanide, C#N -> CN(C)C1CCC(O)(C#N)C(S(C)(=O)=O)C1: addition of hydrogen cyanide to the carbonyl group; -65; -14; 2.5
- CN(C)C1CCC(=O)C(S(C)(=O)=O)C1 + methylamine, CN -> CN=C1CCC(N(C)C)CC1S(C)(=O)=O + water, O: imine formation with methylamine; -10; -6; 1.1
- CN(C)C1CCC(=O)C(S(C)(=O)=O)C1 + chlorine, ClCl -> CN(C)C1CCC(=O)C(S(=O)(=O)CCl)C1 + hydrogen chloride, Cl: chlorination of a saturated carbon; -93; -91; 15.9
- O=C(CC1Cc2ncncc2N1)c1cccnc1 + methane, C -> CCC1Cc2ncncc2N1 + 3-formylpyridine, O=Cc1cccnc1: exchange of groups with methane; 44; 31; -5.4
- O=C(CC1Cc2ncncc2N1)c1cccnc1 + hydrogen, [H][H] -> OC(CC1Cc2ncncc2N1)c1cccnc1: hydrogenation of the C=O bond; -52; -15; 2.6
- O=C(CC1Cc2ncncc2N1)c1cccnc1 + methylamine, CN -> CN=C(CC1Cc2ncncc2N1)c1cccnc1 + water, O: imine formation with methylamine; 5; 11; -1.9
- O=C(CC1Cc2ncncc2N1)c1cccnc1 + hydrogen cyanide, C#N -> N#CC(O)(CC1Cc2ncncc2N1)c1cccnc1: addition of hydrogen cyanide to the carbonyl group; -25; 23; -4.0
- NCCNc1cccc(N)c1 + methane, C -> CCNc1cccc(N)c1 + methylamine, CN: exchange of groups with methane; 26; 16; -2.8
- NCCNc1cccc(N)c1 + nitric acid, O[N+](=O)[O-] -> NCCNc1cc(N)cc([N+](=O)[O-])c1 + water, O: nitration of the aromatic ring with nitric acid; -136; -130; 22.8
- NCCNc1cccc(N)c1 + chlorine, ClCl -> Nc1cccc(NCC(N)Cl)c1 + hydrogen chloride, Cl: chlorination of a saturated carbon; -147; -144; 25.2
- NCCNc1cccc(N)c1 + nitric acid, O[N+](=O)[O-] -> NCCNc1ccc([N+](=O)[O-])c(N)c1 + water, O: nitration of the aromatic ring with nitric acid; -150; -142; 25.0
- O=C(O)C1CCC(CCl)CC1 -> chloromethylcyclohexane, ClCC1CCCCC1 + carbon dioxide, O=C=O: loss of carbon dioxide; -22; -67; 11.7
- O=C(O)C1CCC(CCl)CC1 + methylamine, CN -> CNC(=O)C1CCC(CCl)CC1 + water, O: condensation of the acid with methylamine; -27; -24; 4.3
- O=C(O)C1CCC(CCl)CC1 + chlorine, ClCl -> O=C(O)C1CCC(CCl)C(Cl)C1 + hydrogen chloride, Cl: chlorination of a saturated carbon; -132; -128; 22.4
- O=C(O)C1CCC(CCl)CC1 + methanol, CO -> COC(=O)C1CCC(CCl)CC1 + water, O: esterification with methanol; -21; -15; 2.7
- CC(C)(C)CS(=O)(=O)NCC#N + water, O -> CC(C)(C)CS(=O)(=O)NCC(N)=O: addition of water to the C≡N bond; -90; -43; 7.6
- CC(C)(C)CS(=O)(=O)NCC#N + chlorine, ClCl -> CC(C)(C)C(Cl)S(=O)(=O)NCC#N + hydrogen chloride, Cl: chlorination of a saturated carbon; -105; -103; 18.0
- CC(C)(C)CS(=O)(=O)NCC#N + chlorine, ClCl -> CC(C)(C)CS(=O)(=O)NC(Cl)C#N + hydrogen chloride, Cl: chlorination of a saturated carbon; -91; -89; 15.7
- CC(C)(C)CS(=O)(=O)NCC#N + methane, C -> ethane, CC + CC(C)CS(=O)(=O)NCC#N: exchange of groups with methane; 17; 10; -1.7
- CN(C)CC(O)C(O)F -> CN(C)CC(=O)C(O)F + hydrogen, [H][H]: loss of hydrogen from the alcohol; 86; 48; -8.3
- CN(C)CC(O)C(O)F -> CN(C)CC(O)C(=O)F + hydrogen, [H][H]: loss of hydrogen from the alcohol; 58; 19; -3.2
- CN(C)CC(O)C(O)F + chlorine, ClCl -> CN(C)C(Cl)C(O)C(O)F + hydrogen chloride, Cl: chlorination of a saturated carbon; -137; -136; 23.8
- CN(C)CC(O)C(O)F -> CN(C)CC(O)=CF + water, O: loss of water; 84; 34; -5.9
- O=S(=O)(c1ccc2ccccc2c1)C1CSN(C=NO)C1 + chlorine, ClCl -> O=S(=O)(c1ccc2cc(Cl)ccc2c1)C1CSN(C=NO)C1 + hydrogen chloride, Cl: chlorination of the aromatic ring; -120; -118; 20.6
- O=S(=O)(c1ccc2ccccc2c1)C1CSN(C=NO)C1 + chlorine, ClCl -> O=S(=O)(c1ccc2ccccc2c1)C1CSN(C=NO)C1Cl + hydrogen chloride, Cl: chlorination of a saturated carbon; -117; -116; 20.3
- O=S(=O)(c1ccc2ccccc2c1)C1CSN(C=NO)C1 + nitric acid, O[N+](=O)[O-] -> O=[N+]([O-])c1ccc2cc(S(=O)(=O)C3CSN(C=NO)C3)ccc2c1 + water, O: nitration of the aromatic ring with nitric acid; -113; -107; 18.7
- O=S(=O)(c1ccc2ccccc2c1)C1CSN(C=NO)C1 + hydrogen, [H][H] -> O=S(=O)(c1ccc2ccccc2c1)C1CSN(CNO)C1: hydrogenation of the C=N bond; -59; -21; 3.6
- COC(=O)CC(=S)OCc1ccc(C#N)cc1 + nitric acid, O[N+](=O)[O-] -> COC(=O)CC(=S)OCc1ccc(C#N)c([N+](=O)[O-])c1 + water, O: nitration of the aromatic ring with nitric acid; -99; -89; 15.5
- COC(=O)CC(=S)OCc1ccc(C#N)cc1 + chlorine, ClCl -> N#Cc1ccc(COC(=S)CC(=O)OCCl)cc1 + hydrogen chloride, Cl: chlorination of a saturated carbon; -115; -111; 19.4
- COC(=O)CC(=S)OCc1ccc(C#N)cc1 + chlorine, ClCl -> COC(=O)CC(=S)OCc1ccc(C#N)cc1Cl + hydrogen chloride, Cl: chlorination of the aromatic ring; -116; -110; 19.3
- COC(=O)CC(=S)OCc1ccc(C#N)cc1 + methane, C -> CC(=S)OCc1ccc(C#N)cc1 + methyl acetate, COC(C)=O: exchange of groups with methane; 2; -12; 2.2
- N#Cc1ccnc(CN)n1 + chlorine, ClCl -> N#Cc1cc(Cl)nc(CN)n1 + hydrogen chloride, Cl: chlorination of the aromatic ring; -125; -123; 21.6
- N#Cc1ccnc(CN)n1 + chlorine, ClCl -> N#Cc1ccnc(C(N)Cl)n1 + hydrogen chloride, Cl: chlorination of a saturated carbon; -139; -134; 23.5
- N#Cc1ccnc(CN)n1 + nitric acid, O[N+](=O)[O-] -> N#Cc1nc(CN)ncc1[N+](=O)[O-] + water, O: nitration of the aromatic ring with nitric acid; -84; -78; 13.7
- N#Cc1ccnc(CN)n1 + methane, C -> methylamine, CN + Cc1nccc(C#N)n1: exchange of groups with methane; 17; 8; -1.3
- C=C(CN)C1CC1 + water, O -> NCC(CO)C1CC1: addition of water to the C=C bond; -41; 8; -1.5
- C=C(CN)C1CC1 + chlorine, ClCl -> C=C(CN)C1CC1Cl + hydrogen chloride, Cl: chlorination of a saturated carbon; -117; -114; 20.0
- C=C(CN)C1CC1 + hydrogen, [H][H] -> C=C(CN)C(C)C: opening of the three-membered ring with hydrogen; -152; -118; 20.6
- C=C(CN)C1CC1 + hydrogen bromide, Br -> NCC(CBr)C1CC1: addition of hydrogen bromide to the C=C bond; -70; -24; 4.2
- CC(C)(C)CNCC(N)=O + chlorine, ClCl -> CC(C)(CCl)CNCC(N)=O + hydrogen chloride, Cl: chlorination of a saturated carbon; -118; -115; 20.2
- CC(C)(C)CNCC(N)=O + chlorine, ClCl -> CC(C)(C)CNC(Cl)C(N)=O + hydrogen chloride, Cl: chlorination of a saturated carbon; -125; -122; 21.4
- CC(C)(C)CNCC(N)=O + water, O -> CC(C)(C)CNCC(=O)O + ammonia, N: hydrolysis of the C(=O)-N bond; 11; 13; -2.3
- CC(C)(C)CNCC(N)=O + methane, C -> neopentane, CC(C)(C)C + CNCC(N)=O: exchange of groups with methane; 18; 14; -2.5
- CN(C)CC(=O)C(=O)O + chlorine, ClCl -> CN(C)C(Cl)C(=O)C(=O)O + hydrogen chloride, Cl: chlorination of a saturated carbon; -126; -125; 21.9
- CN(C)CC(=O)C(=O)O + methylamine, CN -> CN=C(CN(C)C)C(=O)O + water, O: imine formation with methylamine; -29; -24; 4.2
- CN(C)CC(=O)C(=O)O + methanol, CO -> COC(O)(CN(C)C)C(=O)O: addition of methanol to the carbonyl group; -76; -18; 3.1
- CN(C)CC(=O)C(=O)O -> CN(C)CC=O + carbon dioxide, O=C=O: loss of carbon dioxide; -31; -78; 13.6